Electron affinities of radicals (computed, gas phase, 298.15 K, ±0.6 kcal/mol)

| radical | anion | electron affinity (kcal/mol) |
| --- | --- | --- |
| CSc1ccc2c(c1)[N]C(N(C)C)=N2 | CSc1ccc2nc(N(C)C)[n-]c2c1 | 60.6 |
| [CH2]C(=O)Nc1nc2ccc(SC)cc2[nH]1 | [CH2-]C(=O)Nc1nc2ccc(SC)cc2[nH]1 | 61.0 |
| CSc1ccc2nc([O])[nH]c2c1 | CSc1ccc2nc([O-])[nH]c2c1 | 63.5 |
| [CH2]S(=O)(=O)c1nc2ccc(SC)cc2[nH]1 | [CH2-]S(=O)(=O)c1nc2ccc(SC)cc2[nH]1 | 65.7 |
| CSc1ccc2c(c1)[N]C(O)=N2 | CSc1ccc2nc(O)[n-]c2c1 | 68.9 |
| CSc1ccc2nc([N]C(C)=O)[nH]c2c1 | CSc1ccc2nc([N-]C(C)=O)[nH]c2c1 | 72.8 |
| CSc1ccc2c(c1)[N]C(Cc1ccccc1)=N2 | CSc1ccc2nc(Cc3ccccc3)[n-]c2c1 | 73.1 |
| CSc1ccc2c(c1)[N]C(NC(C)=O)=N2 | CSc1ccc2nc(NC(C)=O)[n-]c2c1 | 73.2 |
| CSc1ccc2c(c1)[N]C(F)=N2 | CSc1ccc2nc(F)[n-]c2c1 | 75.7 |
| CSc1ccc2c(c1)[N]C(Cl)=N2 | CSc1ccc2nc(Cl)[n-]c2c1 | 78.3 |
| CSc1ccc2c(c1)[N]C(S(C)(=O)=O)=N2 | CSc1ccc2nc(S(C)(=O)=O)[n-]c2c1 | 86.1 |
| CSc1ccc2c(c1)[N]C([N+](=O)[O-])=N2 | CSc1ccc2nc([N+](=O)[O-])[n-]c2c1 | 96.5 |